Calculated bond dissociation enthalpy by substituent (gas phase, 298.15 K, ±0.5 kcal/mol)

substituent	molecule	product	bond dissociation enthalpy (kcal/mol)
mercapto	CC(=O)NC(C)CS	C[CH]NC(C)=O + [CH2]S	78.3
carboxy	CC(=O)NC(C)CC(=O)O	C[CH]NC(C)=O + [CH2]C(=O)O	81.3
methoxy	COCC(C)NC(C)=O	[CH2]OC + C[CH]NC(C)=O	81.8
ethyl	CCCC(C)NC(C)=O	[CH2]CC + C[CH]NC(C)=O	83.2
isopropyl	CC(=O)NC(C)CC(C)C	C[CH]NC(C)=O + [CH2]C(C)C	83.7

substituent	molecule	product	bond dissociation enthalpy (kcal/mol)
tert-butyl	CC(=O)c1ccc2ccc(C(C)(C)C)cc2n1	CC(=O)c1ccc2ccc(C(C)(C)C)[c]c2n1 + [H]	113.7
hydroxy	CC(=O)c1ccc2ccc(O)cc2n1	CC(=O)c1ccc2ccc(O)[c]c2n1 + [H]	115.9
carboxy	CC(=O)c1ccc2ccc(C(=O)O)cc2n1	CC(=O)c1ccc2ccc(C(=O)O)[c]c2n1 + [H]	116.1
ethynyl	C#Cc1ccc2ccc(C(C)=O)nc2c1	C#Cc1[c]c2nc(C(C)=O)ccc2cc1 + [H]	116.3
nitro	CC(=O)c1ccc2ccc([N+](=O)[O-])cc2n1	CC(=O)c1ccc2ccc([N+](=O)[O-])[c]c2n1 + [H]	117.8

substituent	molecule	product	bond dissociation enthalpy (kcal/mol)
mercapto	SCC#CCCl	SCC#C[CH]Cl + [H]	86.6
nitro	O=[N+]([O-])CC#CCCl	O=[N+]([O-])CC#C[CH]Cl + [H]	87.0
benzyl	ClCC#CCCc1ccccc1	Cl[CH]C#CCCc1ccccc1 + [H]	87.0
methylsulfonyl	CS(=O)(=O)CC#CCCl	CS(=O)(=O)CC#C[CH]Cl + [H]	87.2
methoxycarbonyl	COC(=O)CC#CCCl	COC(=O)CC#C[CH]Cl + [H]	87.3